## Conformers of FC(F)[C@@H](Cc1cnsn1)c1ncsn1, computed (gas phase, atoms numbered as in the SMILES, hydrogens last, ±0.004 eV)

| conformer | shape | relative energy (eV) |
| --- | --- | --- |
| 1 | F1-C2-C4-C5 60°; C2-C4-C5-C6 -174°; C4-C5-C6-C7 -128°; C2-C4-C11-N12 -109° | 0.000 |
| 2 | F1-C2-C4-C5 59°; C2-C4-C5-C6 -179°; C4-C5-C6-C7 85°; C2-C4-C11-N12 -50° | 0.004 |
| 3 | F1-C2-C4-C5 173°; C2-C4-C5-C6 73°; C4-C5-C6-C7 99°; C2-C4-C11-N12 162° | 0.014 |
| 4 | F1-C2-C4-C5 176°; C2-C4-C5-C6 73°; C4-C5-C6-C7 96°; C2-C4-C11-N12 -34° | 0.017 |